**Computed reaction enthalpies from bond strengths (gas phase, 298.15 K, bond dissociation enthalpies in kcal/mol, from a machine-learned potential, ±0.5 kcal/mol)**

C=CC(Cl)S(C)=O + C (methane) → C=C(C)C(Cl)S(C)=O + [H][H] (hydrogen)
Broken: C-H in C=CC(Cl)S(C)=O 109.5, C-H in C (methane) 104.7
Formed: C-C in C=C(C)C(Cl)S(C)=O 100.8, H-H in [H][H] (hydrogen) 104.1
ΔH = 214.2 - 204.9 = 9.3 kcal/mol

CCc1cncc(OC(C)=O)c1 + CCl (chloromethane) → CCc1cncc(OC)c1 + CC(=O)Cl (acetyl chloride)
Broken: O-C in CCc1cncc(OC(C)=O)c1 76.1, C-Cl in CCl (chloromethane) 83.6
Formed: O-C in CCc1cncc(OC)c1 65.2, C-Cl in CC(=O)Cl (acetyl chloride) 84.2
ΔH = 159.7 - 149.4 = 10.3 kcal/mol